# Reaction thermochemistry, calculated (gas phase, 298.15 K, ±3 kJ/mol)

reaction                                                              ΔH (kJ/mol)
CC(=O)c1coc(O)c1 + O[N+](=O)[O-] -> CC(=O)c1cc(O)oc1[N+](=O)[O-] + O  -89.1
CC(=O)c1coc(O)c1 + ClCl -> CC(=O)c1cc(O)oc1Cl + Cl                    -106.1